# Electron affinities of radicals, computed (isolated molecules, 298.15 K, from a machine-learned potential, ±0.4 kcal/mol)

radical: anion; electron affinity (kcal/mol)
- OCC[S]: OCC[S-]; 55.6
- CC#C[CH]C(=O)Cl: CC#C[CH-]C(=O)Cl; 58.8
- O=C1C[C](Br)C(=O)O1: O=C1C[C-](Br)C(=O)O1; 63.8